Distorted molecules: computed positions (Å), relaxed positions (Å), forces (kcal/mol/Å, ±0.2) and work on the way back, half of force times distance (kcal/mol); atoms in the order of the SMILES, hydrogens last

COc1ccc([C@H]2CC[C@H](C(C)=O)C2=O)cc1

atom x y z x0 y0 z0 Fx Fy Fz work
C1 -4.639 0.565 3.362 -4.661 0.544 3.378 -52.5 -36.3 6.2 1.0
O2 -3.442 -0.125 3.447 -3.413 -0.115 3.472 29.0 -9.4 8.9 0.5
C3 -2.532 0.091 2.448 -2.533 0.092 2.458 2.6 -14.9 33.9 0.2
C4 -2.766 0.906 1.405 -2.776 0.901 1.354 14.0 37.3 -72.1 1.7
C5 -1.777 1.103 0.392 -1.792 1.035 0.374 12.6 -74.5 72.9 1.8
C6 -0.571 0.365 0.452 -0.572 0.385 0.472 -7.0 27.6 26.2 0.5
C7 0.489 0.575 -0.512 0.487 0.567 -0.571 11.4 0.0 -77.2 2.3
C8 1.796 1.285 -0.166 1.751 1.324 -0.150 -21.4 36.3 47.8 1.6
C9 2.738 1.008 -1.306 2.750 1.009 -1.267 33.1 -25.5 8.8 0.4
C10 2.511 -0.540 -1.659 2.498 -0.455 -1.616 -18.9 95.5 59.7 5.5
C11 2.596 -0.792 -3.035 2.626 -0.804 -3.093 13.7 31.1 -163.4 4.8
C12 2.692 -2.216 -3.405 2.769 -2.264 -3.413 60.6 -37.4 14.4 3.2
O13 2.608 0.072 -4.002 2.584 0.055 -3.944 -4.5 -52.7 88.7 3.1
C14 1.039 -0.791 -1.162 1.054 -0.726 -1.149 63.8 155.9 13.8 5.6
O15 0.522 -1.796 -1.200 0.495 -1.790 -1.214 -75.9 -136.3 -3.8 0.6
C16 -0.267 -0.407 1.564 -0.349 -0.430 1.589 -140.6 39.1 28.7 5.7
C17 -1.300 -0.545 2.546 -1.311 -0.576 2.569 46.3 -40.1 22.6 0.6
H18 -4.546 1.626 3.292 -4.533 1.628 3.368 5.4 17.7 7.9 0.4
H19 -5.161 0.226 2.457 -5.205 0.234 2.485 -3.3 4.5 0.4 0.1
H20 -5.310 0.221 4.227 -5.219 0.254 4.261 29.1 17.7 -24.6 1.2
H21 -3.700 1.397 1.209 -3.713 1.424 1.239 -6.6 2.1 7.6 0.2
H22 -2.025 1.596 -0.461 -1.993 1.664 -0.484 -12.4 38.0 -49.9 1.7
H23 0.011 1.190 -1.347 0.058 1.090 -1.435 18.9 -21.3 10.4 1.1
H24 2.149 0.907 0.848 2.101 0.931 0.808 -2.8 8.5 -28.7 0.7
H25 1.570 2.403 -0.027 1.572 2.390 -0.027 12.3 -35.8 -3.6 0.2
H26 2.559 1.642 -2.163 2.536 1.613 -2.148 -11.2 -4.2 -7.3 0.1
H27 3.799 1.251 -1.037 3.782 1.194 -0.978 -18.7 -12.8 -1.8 0.5
H28 3.124 -1.179 -1.067 3.130 -1.138 -1.041 12.5 -13.0 7.2 -0.1
H29 2.748 -2.463 -4.450 2.714 -2.419 -4.486 -11.4 11.0 -10.9 0.6
H30 1.949 -2.805 -2.895 1.990 -2.825 -2.895 -6.0 -6.9 5.1 -0.1
H31 3.738 -2.601 -3.037 3.730 -2.618 -3.036 -41.7 14.7 -4.6 0.0
H32 0.575 -0.922 1.675 0.586 -0.966 1.686 78.2 -44.5 7.9 1.5
H33 -1.117 -1.244 3.437 -1.144 -1.209 3.429 -8.5 28.3 -31.7 0.7

Sum of the work: 47.7 kcal/mol. Energy above the relaxed shape: 47.5 kcal/mol

O=c1cc(C(F)F)[nH]c(=O)[nH]1

atom x y z x0 y0 z0 Fx Fy Fz work
O1 2.407 0.581 1.813 2.438 0.590 1.821 50.3 15.4 24.1 0.9
C2 1.391 0.339 1.256 1.398 0.334 1.258 -37.5 -16.6 -4.3 -0.1
C3 1.196 0.322 -0.167 1.203 0.308 -0.188 13.7 2.8 -45.0 0.5
C4 0.003 0.016 -0.693 -0.006 0.006 -0.687 -17.5 -6.8 17.7 0.2
C5 -0.286 -0.021 -2.180 -0.272 -0.029 -2.161 23.6 -17.0 23.1 0.5
F6 -1.263 0.851 -2.438 -1.247 0.860 -2.470 -6.3 4.9 -11.6 0.2
F7 -0.727 -1.274 -2.504 -0.735 -1.254 -2.511 -0.5 11.1 -2.0 0.1
N8 -1.069 -0.287 0.145 -1.076 -0.283 0.116 -10.2 -3.3 -23.3 0.4
C9 -1.025 -0.305 1.516 -1.008 -0.285 1.496 48.1 19.1 -9.3 0.7
O10 -1.941 -0.493 2.252 -1.955 -0.537 2.202 -28.4 -10.0 10.6 0.2
N11 0.257 -0.016 1.981 0.245 0.029 1.983 -14.4 -0.2 12.9 0.1
H12 2.034 0.524 -0.856 2.044 0.537 -0.822 -10.9 -0.9 17.5 0.2
H13 0.642 0.183 -2.743 0.616 0.197 -2.746 -15.8 2.1 0.2 0.2
H14 -1.975 -0.498 -0.245 -1.974 -0.508 -0.278 1.7 0.8 -2.3 0.0
H15 0.312 0.049 2.994 0.331 0.035 2.988 4.1 -1.5 -8.4 0.1

Sum of the work: 4.1 kcal/mol. Energy above the relaxed shape: 4.1 kcal/mol

C=C(Br)/C=C\[SiH3]

atom x y z x0 y0 z0 Fx Fy Fz work
C1 0.934 -0.476 1.485 0.898 -0.513 1.523 -51.3 25.6 -59.0 -0.7
C2 -0.090 -1.089 0.727 0.104 -1.269 0.767 96.1 -51.7 78.6 15.5
Br3 -0.879 -2.614 1.682 -0.940 -2.640 1.567 -3.9 12.5 -7.2 0.4
C4 0.024 -1.285 -0.663 -0.059 -1.164 -0.685 -78.8 366.6 90.7 24.5
C5 -0.187 0.066 -1.283 -0.225 -0.004 -1.340 13.3 -180.0 -65.5 7.9
Si6 -0.322 1.693 -0.670 -0.430 1.693 -0.594 -140.6 -12.4 56.2 9.7
H7 0.876 -0.650 2.529 0.951 -0.632 2.594 8.1 6.7 19.0 1.0
H8 1.511 0.407 1.018 1.528 0.228 1.051 -15.9 -41.5 20.6 3.9
H9 0.176 -1.999 -1.182 -0.055 -2.105 -1.224 32.0 -217.0 -140.5 10.8
H10 -0.375 -0.173 -2.408 -0.299 -0.078 -2.420 17.6 24.5 37.2 1.6
H11 -1.272 2.447 -1.453 -1.194 2.513 -1.555 -2.5 8.7 -18.5 1.1
H12 0.783 2.369 -0.532 0.875 2.349 -0.373 93.3 51.8 14.5 4.9
H13 -1.229 1.575 0.665 -1.152 1.621 0.688 32.6 6.2 -26.1 1.1

Sum of the work: 81.8 kcal/mol. Energy above the relaxed shape: 82.2 kcal/mol

CC#CC[C@H]([SiH3])Cl

atom x y z x0 y0 z0 Fx Fy Fz work
C1 -0.345 2.052 -2.360 -0.345 2.052 -2.360 0.5 -0.4 -0.2 0.0
C2 -0.532 0.882 -1.508 -0.532 0.882 -1.508 -0.3 -1.0 0.9 0.0
C3 -0.685 -0.089 -0.808 -0.685 -0.089 -0.808 0.2 0.7 -0.8 0.0
C4 -0.841 -1.237 0.083 -0.841 -1.237 0.083 -0.4 -0.1 0.0 0.0
C5 -0.345 -0.905 1.491 -0.345 -0.905 1.491 -0.7 1.3 0.7 0.0
Si6 1.495 -0.498 1.616 1.495 -0.498 1.616 -31.6 46.7 26.5 0.0
Cl7 -0.631 -2.336 2.548 -0.631 -2.336 2.548 0.1 -0.2 0.1 0.0
H8 -1.219 2.699 -2.327 -1.219 2.699 -2.327 -0.4 0.4 0.1 0.0
H9 0.519 2.627 -2.034 0.519 2.627 -2.034 0.0 0.1 -0.1 0.0
H10 -0.184 1.751 -3.394 -0.184 1.751 -3.394 0.1 0.1 0.0 0.0
H11 -1.889 -1.535 0.132 -1.889 -1.535 0.132 0.4 -0.1 0.0 0.0
H12 -0.283 -2.092 -0.302 -0.283 -2.092 -0.302 0.0 0.0 -0.2 0.0
H13 -0.950 -0.102 1.912 -0.950 -0.102 1.912 -0.3 -0.1 -0.2 0.0
H14 1.850 -0.372 3.040 1.850 -0.372 3.040 -0.3 0.6 0.4 0.0
H15 1.795 0.764 0.916 1.795 0.764 0.916 -0.2 0.9 0.2 0.0
H16 2.182 -1.520 1.046 2.242 -1.608 0.997 33.0 -48.9 -27.3 3.8

Sum of the work: 3.8 kcal/mol. Energy above the relaxed shape: 3.5 kcal/mol

CC#C/C=C\[C@H](O)c1ccc([N+](=O)[O-])cc1

atom x y z x0 y0 z0 Fx Fy Fz work
C1 4.424 -1.597 -0.189 4.424 -1.597 -0.189 -0.4 0.4 -0.6 0.0
C2 3.113 -1.698 -0.821 3.113 -1.698 -0.821 0.8 -0.5 0.3 0.0
C3 2.024 -1.782 -1.340 2.024 -1.782 -1.340 -0.6 -0.5 -0.6 0.0
C4 0.755 -1.865 -1.987 0.755 -1.865 -1.987 1.0 0.5 0.5 0.0
C5 -0.420 -1.712 -1.361 -0.420 -1.712 -1.361 -0.2 1.0 -0.2 0.0
C6 -0.572 -1.465 0.111 -0.572 -1.465 0.111 9.7 5.7 -3.8 0.0
O7 -1.543 -2.341 0.667 -1.543 -2.341 0.667 -0.5 4.4 0.6 0.0
C8 -1.015 -0.043 0.365 -1.015 -0.043 0.365 -126.2 -95.9 42.1 0.0
C9 -0.415 1.062 0.201 -0.120 0.993 0.087 315.7 -91.4 -121.8 56.7
C10 -0.484 2.313 0.292 -0.484 2.313 0.292 -74.7 154.2 35.8 0.0
C11 -1.758 2.578 0.776 -1.758 2.578 0.776 -16.3 31.5 7.5 0.0
N12 -2.152 3.973 0.999 -2.152 3.973 0.999 -6.8 0.9 2.7 0.0
O13 -1.335 4.843 0.730 -1.335 4.843 0.730 1.4 -0.9 -0.6 0.0
O14 -3.271 4.184 1.442 -3.271 4.184 1.442 -0.8 2.0 0.3 0.0
C15 -2.667 1.572 1.057 -2.667 1.572 1.057 -2.7 1.0 1.2 0.0
C16 -2.286 0.251 0.849 -2.286 0.251 0.849 -28.9 -21.5 9.4 0.0
H17 4.707 -2.546 0.261 4.707 -2.546 0.261 0.1 -0.4 0.1 0.0
H18 5.182 -1.328 -0.922 5.182 -1.328 -0.922 -0.1 -0.1 0.2 0.0
H19 4.418 -0.839 0.592 4.418 -0.839 0.592 -0.1 0.2 0.2 0.0
H20 0.766 -2.043 -3.054 0.766 -2.043 -3.054 -0.2 0.0 0.3 0.0
H21 -1.342 -1.763 -1.927 -1.342 -1.763 -1.927 0.0 -0.1 0.0 0.0
H22 0.396 -1.611 0.596 0.396 -1.611 0.596 0.7 1.2 0.0 0.0
H23 -1.262 -3.239 0.481 -1.262 -3.239 0.481 0.6 0.8 -0.4 0.0
H24 0.866 0.759 -0.292 0.866 0.759 -0.292 -73.6 16.2 28.2 0.0
H25 0.191 3.129 0.090 0.191 3.129 0.090 6.4 -9.7 -3.0 0.0
H26 -3.645 1.826 1.432 -3.645 1.826 1.432 0.4 0.1 -0.1 0.0
H27 -2.970 -0.553 1.066 -2.970 -0.553 1.066 -4.9 0.7 1.9 0.0

Sum of the work: 56.7 kcal/mol. Energy above the relaxed shape: 66.0 kcal/mol